Electron affinities of radicals (computed, isolated molecules, 298.15 K, ±0.02 eV):

| radical | anion | electron affinity (eV) |
| --- | --- | --- |
| C=C(C)C(=O)C=CC([O])C(=C)C | C=C(C)C(=O)C=CC([O-])C(=C)C | 2.626 |
| [CH2]C(=O)OC1CCN(C=C)C(=O)C1 | C=CN1CCC(OC([CH2-])=O)CC1=O | 2.157 |
| C=CN1CCC(OC(C)=O)[CH]C1=O | C=CN1CCC(OC(C)=O)[CH-]C1=O | 2.292 |
| COC(=O)C1=C[N]C(=O)N=C1N | COC(=O)c1c[n-]c(=O)nc1N | 3.674 |
| COC(=O)c1c[nH]c(=O)nc1[NH] | COC(=O)c1c[nH]c(=O)nc1[NH-] | 3.361 |
| [CH2]C(=O)NN1CCOC(C(C)C)C1 | [CH2-]C(=O)NN1CCOC(C(C)C)C1 | 1.771 |
| CC(=O)[N]N1CCOC(C(C)C)C1 | CC(=O)[N-]N1CCOC(C(C)C)C1 | 1.972 |